Calculated enthalpies of isomers (isolated molecules, 298.15 K):

C6H4N2O (±0.4 kcal/mol)

isomer: ΔH relative to the lowest isomer listed (kcal/mol)
- c1cnc2ocnc2c1: 0.0
- c1cnc2ncoc2c1: 3.0
- c1cc2ocnc2cn1: 4.1
- c1ncc2ccoc2n1: 6.6
- c1cnc2occc2n1: 10.8
- c1cc2oncc2cn1: 29.6
- c1cc2occc2nn1: 32.2
- C#Cc1cncc(O)n1: 38.3
- c1cnc2nocc2c1: 40.1
- c1cc2nocc2cn1: 40.7
- c1cc2conc2cn1: 42.1
- C=Cc1cc(C#N)no1: 50.2

C8H7ClOS (±0.5 kcal/mol)

- CC(=O)Sc1cccc(Cl)c1: 0.0
- O=C(CCl)c1cccc(S)c1: 6.1
- O=C(/C=C/Cl)Cc1cccs1: 23.4

C12H14FN5OS2 (±0.3 kcal/mol)

- CO/C(=N/c1ccc(SC)cc1)[C@H](NN)c1nc(F)ns1: 0.0
- CO/C(=N\c1ccc(SC)cc1)[C@H](NN)c1nc(F)ns1: 3.6

C8H9NO (±0.2 kcal/mol)

- CO[C@@H]1C=C[C@H](C#N)C=C1: 0.0
- CO[C@@H]1C=C[C@@H](C#N)C=C1: 0.2

C7H12O4 (±0.2 kcal/mol)

- COC(=O)[C@H]1CCC[C@@H](O)O1: 0.0
- COC(=O)[C@H]1CCC[C@H](O)O1: 0.5

C9H9BrO (±0.2 kcal/mol)

- COc1ccc(/C=C/Br)cc1: 0.0
- COc1ccc(/C=C\Br)cc1: 1.2